**Reaction energies (calculated, isolated molecules, 298.15 K, machine-learned potential, ±3 kJ/mol)**

reaction: heat of reaction (kJ/mol); Gibbs energy of reaction (kJ/mol); log10 K
- CN(C)COc1cccc(C(=O)O)c1 + methane (C) = Cc1cccc(OCN(C)C)c1 + formic acid (O=CO): 43.7; 32.0; -5.6
- CN(C)COc1cccc(C(=O)O)c1 + chlorine (ClCl) = CN(C)C(Cl)Oc1cccc(C(=O)O)c1 + hydrogen chloride (Cl): -139.8; -136.2; 23.9
- CN(C)COc1cccc(C(=O)O)c1 + chlorine (ClCl) = CN(C)COc1cccc(C(=O)O)c1Cl + hydrogen chloride (Cl): -91.6; -88.6; 15.5
- CN(C)COc1cccc(C(=O)O)c1 = CN(C)COc1ccccc1 + carbon dioxide (O=C=O): -14.4; -59.8; 10.5
- CN(C)COc1cccc(C(N)=O)c1 + chlorine (ClCl) = CN(C)COc1cc(Cl)cc(C(N)=O)c1 + hydrogen chloride (Cl): -119.3; -117.1; 20.5
- CN(C)COc1cccc(C(N)=O)c1 + nitric acid (O[N+](=O)[O-]) = CN(C)COc1ccc([N+](=O)[O-])c(C(N)=O)c1 + water (O): -105.2; -98.5; 17.3
- CN(C)COc1cccc(C(N)=O)c1 + methane (C) = Cc1cccc(OCN(C)C)c1 + formamide (NC=O): 37.0; 23.4; -4.1
- CN(C)COc1cccc(C(N)=O)c1 + nitric acid (O[N+](=O)[O-]) = CN(C)COc1cc(C(N)=O)ccc1[N+](=O)[O-] + water (O): -105.5; -100.1; 17.5
- CN(C)COc1cccc(C=O)c1 + hydrogen cyanide (C#N) = CN(C)COc1cccc(C(O)C#N)c1: -30.3; 15.7; -2.7
- CN(C)COc1cccc(C=O)c1 + nitric acid (O[N+](=O)[O-]) = CN(C)COc1ccc([N+](=O)[O-])c(C=O)c1 + water (O): -107.0; -100.7; 17.6
- CN(C)COc1cccc(C=O)c1 + water (O) = CN(C)COc1cccc(C(O)O)c1: -10.2; 37.3; -6.5
- CN(C)COc1cccc(C=O)c1 + chlorine (ClCl) = CN(C)COc1cc(C=O)ccc1Cl + hydrogen chloride (Cl): -111.5; -108.6; 19.0
- CN(C)COc1cccc(CN)c1 + chlorine (ClCl) = CN(C)COc1cc(Cl)cc(CN)c1 + hydrogen chloride (Cl): -123.3; -121.3; 21.2
- CN(C)COc1cccc(CN)c1 + nitric acid (O[N+](=O)[O-]) = CN(C)COc1cc(CN)ccc1[N+](=O)[O-] + water (O): -111.9; -105.9; 18.6
- CN(C)COc1cccc(CN)c1 + methane (C) = methylamine (CN) + Cc1cccc(OCN(C)C)c1: 18.0; 7.6; -1.3
- CN(C)COc1cccc(CN)c1 + chlorine (ClCl) = CN(C)COc1cccc(CN)c1Cl + hydrogen chloride (Cl): -120.7; -116.3; 20.4